# Computed enthalpies of homolysis (isolated molecules, 298.15 K, machine-learned potential, ±0.5 kcal/mol)

## CC(C)(C)CC(C)(C)S

bond	radicals formed	enthalpy of homolysis (kcal/mol)
C-H	[CH2]C(C)(C)CC(C)(C)S + [H]	101.2
C-H	[CH2]C(C)(S)CC(C)(C)C + [H]	100.8
C-H	CC(C)(C)[CH]C(C)(C)S + [H]	96.4
S-H	CC(C)(C)CC(C)(C)[S] + [H]	86.4
C-C	[CH3] + C[C](C)CC(C)(C)S	81.8
C-C	C[C](C)C + [CH2]C(C)(C)S	79.6
C-C	C[C](S)CC(C)(C)C + [CH3]	77.7
C-C	[CH2]C(C)(C)C + C[C](C)S	77.4
C-S	C[C](C)CC(C)(C)C + [SH]	67.7

## COc1cncc(S)c1

bond	radicals formed	enthalpy of homolysis (kcal/mol)
C-H	COc1[c]c(S)cnc1 + [H]	112.8
C-H	COc1cn[c]c(S)c1 + [H]	107.9
C-H	COc1[c]ncc(S)c1 + [H]	106.4
C-O	C[O] + Sc1c[c]cnc1	101.6
C-H	[CH2]Oc1cncc(S)c1 + [H]	98.0
C-S	COc1c[c]cnc1 + [SH]	87.5
S-H	COc1cncc([S])c1 + [H]	80.2
C-O	[CH3] + [O]c1cncc(S)c1	66.0

## O=C(C=CCO)CCO

bond	radicals formed	enthalpy of homolysis (kcal/mol)
C-H	O=C([C]=CCO)CCO + [H]	110.0
O-H	[O]CCC(=O)C=CCO + [H]	107.8
C-H	O=C(C=[C]CO)CCO + [H]	106.9
O-H	[O]CC=CC(=O)CCO + [H]	105.6
C-C	[CH]=CC(=O)CCO + [CH2]O	98.4
C-C	O=[C]CCO + [CH]=CCO	97.9
C-O	[CH2]CC(=O)C=CCO + [OH]	96.7
C-H	O=C(C=CCO)C[CH]O + [H]	94.7
C-H	O=C([CH]CO)C=CCO + [H]	93.2
C-C	O=[C]C=CCO + [CH2]CO	86.3
C-C	[CH2]C(=O)C=CCO + [CH2]O	83.5
C-O	[CH2]C=CC(=O)CCO + [OH]	76.3
C-H	O=C(C=C[CH]O)CCO + [H]	67.9